**Calculated geometry and vibrations (isolated molecules, Å, at the energy minimum)**

C[S@](=O)CC(=N)OC(F)(F)F, C4H6F3NO2S

17
C[S@](=O)CC(=N)OC(F)(F)F
O -1.1730 0.9090 0.5152
H 1.8615 1.2538 1.0492
F -2.5270 0.2631 2.1728
H 0.0704 -1.1651 -1.3462
S 2.1475 -0.1063 -0.8341
C 1.1621 0.9638 0.2674
F -3.2989 1.2124 0.4107
N -0.0256 -0.8439 1.4895
H 0.8562 1.8445 -0.2928
F -2.5856 -0.8083 0.3068
C 0.8137 -0.6164 -1.9217
H 1.2639 -1.2681 -2.6657
C -2.3801 0.3740 0.8656
C -0.0091 0.2325 0.8461
O 2.5220 -1.2952 -0.0325
H 0.3813 0.2593 -2.4030
H 0.9207 -1.2092 1.5729

Harmonic vibrations (cm^-1): 22, 49, 88, 118, 154, 200, 227, 253, 310, 352, 384, 408, 440, 529, 572, 613, 630, 686, 739, 750, 854, 898, 909, 956, 964, 994, 1093, 1107, 1173, 1233, 1246, 1265, 1282, 1338, 1381, 1449, 1457, 1480, 1739, 3045, 3083, 3148, 3152, 3162, 3492
Zero-point energy: 70.7 kcal/mol
Entropy at 298.15 K (vibrations below 60 cm^-1 counted as 60): 442.4 J/(mol K)
Rotational constants (GHz): 2.170, 0.505, 0.485

CSC(=N)CB(O)O, C3H8BNO2S

16
CSC(=N)CB(O)O
C -0.1735 -2.5573 -0.8885
N -0.8920 1.3968 -1.2771
S -0.9972 -1.1995 -1.7394
H -0.4446 -3.4477 -1.4508
H -0.3358 -0.5594 1.1217
H 1.3715 2.1419 2.8432
H 0.9059 -2.4418 -0.9100
H 1.1532 -0.4089 0.2591
C -0.5469 0.2496 -0.8321
H -0.5256 -2.6638 0.1327
H -0.2758 2.5988 -0.0348
B 0.5375 1.4551 1.2436
O 1.2062 1.2948 2.4234
C 0.2116 0.1120 0.4545
H -1.3915 1.3423 -2.1615
O 0.1969 2.6872 0.8158

Harmonic vibrations (cm^-1): 42, 53, 86, 160, 183, 255, 332, 360, 390, 450, 503, 519, 604, 736, 772, 805, 813, 878, 915, 976, 978, 1011, 1036, 1151, 1188, 1262, 1331, 1365, 1417, 1433, 1462, 1480, 1489, 1642, 3036, 3060, 3071, 3153, 3161, 3474, 3503, 3853
Zero-point energy: 77.8 kcal/mol
Entropy at 298.15 K (vibrations below 60 cm^-1 counted as 60): 405.2 J/(mol K)
Rotational constants (GHz): 3.286, 0.916, 0.723

CSC(=N)CC(F)(F)F, C4H6F3NS

15
CSC(=N)CC(F)(F)F
C 1.4248 -0.1797 -0.0662
C -0.0728 -0.2747 -0.2821
H -2.8768 -0.0397 0.3696
H 1.7499 -0.8306 0.7436
F 1.6205 2.0850 -0.7092
S -0.8753 -1.2086 0.9591
H -3.1758 -1.6381 1.1074
C 1.8687 1.2195 0.2821
N -0.7208 0.2452 -1.2451
F 3.1863 1.2496 0.5105
F 1.2606 1.6803 1.3754
H 1.9480 -0.4728 -0.9747
H -2.6669 -1.5094 -0.5988
H -0.0970 0.7554 -1.8659
C -2.5734 -1.0815 0.3944

Harmonic vibrations (cm^-1): 29, 63, 99, 153, 165, 230, 282, 330, 388, 488, 534, 542, 558, 652, 740, 768, 833, 880, 940, 984, 994, 1026, 1123, 1183, 1281, 1304, 1334, 1358, 1397, 1463, 1475, 1477, 1653, 3064, 3080, 3138, 3165, 3167, 3480
Zero-point energy: 65.5 kcal/mol
Entropy at 298.15 K (vibrations below 60 cm^-1 counted as 60): 410.4 J/(mol K)
Rotational constants (GHz): 2.954, 0.757, 0.698

CSC(=N)CCC(=O)O, C5H9NO2S

18
CSC(=N)CCC(=O)O
C -1.6219 -1.1306 1.1599
O -1.5916 -2.3963 1.6151
H -0.6177 -0.1697 2.7279
H 1.9343 -0.5105 -2.4538
C 2.2996 0.4911 -2.2488
H 3.3736 0.5451 -2.4075
H 0.4497 -0.9476 1.5829
S 2.0159 0.9097 -0.5267
C -0.4480 -0.3351 1.6623
C 0.2632 0.7896 -0.4646
H -1.3998 0.4643 -1.2736
H -2.3841 -2.8292 1.2731
H -1.2474 1.4958 0.8615
H 1.7835 1.1991 -2.8895
N -0.4095 0.5144 -1.5084
C -0.2837 0.9930 0.9306
H 0.3930 1.6303 1.4993
O -2.5091 -0.7135 0.4605

Harmonic vibrations (cm^-1): 34, 52, 97, 106, 146, 185, 235, 270, 361, 463, 476, 522, 599, 642, 648, 683, 750, 815, 891, 916, 976, 984, 996, 1055, 1070, 1166, 1208, 1246, 1314, 1340, 1356, 1378, 1430, 1462, 1468, 1478, 1486, 1656, 1811, 3057, 3062, 3065, 3106, 3120, 3163, 3165, 3463, 3771
Zero-point energy: 89.7 kcal/mol
Entropy at 298.15 K (vibrations below 60 cm^-1 counted as 60): 423.3 J/(mol K)
Rotational constants (GHz): 2.835, 0.696, 0.667